**Calculated isomers (isolated molecules, 298.15 K, machine-learned potential, ±0.3 kcal/mol)**

**C7H12O4S**

isomer: enthalpy above the lowest of these (kcal/mol)
- CS(=O)(=O)[C@@H]1CC[C@H](CO)C1=O: 0.0
- CS(=O)(=O)[C@@H]1CC[C@@H](CO)C1=O: 0.6

**C18H29N**

- CC(C)(C)[C@@H]1C[C@@H]2C[C@@H]2[C@H](C#C[C@@H]2CCCNC2)C1: 0.0
- CC(C)(C)[C@@H]1C[C@@H]2C[C@@H]2[C@@H](C#C[C@H]2CCCNC2)C1: 0.1
- CC(C)(C)[C@@H]1C[C@@H]2C[C@@H]2[C@@H](C#C[C@@H]2CCCNC2)C1: 2.5